Acidities, computed (isolated molecules, 298.15 K, machine-learned potential, ±0.5 kcal/mol)

**N#CC(CBr)C(N)=O**

ion formed: atom, deprotonation enthalpy (kcal/mol)
- N#CC(CBr)C([NH-])=O: N, 341.3

**N#CC(CC(=O)O)B(O)O**

- N#CC(CC(=O)[O-])B(O)O: O, 321.6
- N#C[C-](CC(=O)O)B(O)O: C, 337.0
- N#CC([CH-]C(=O)O)B(O)O: C, 344.2
- N#CC(CC(=O)O)B([O-])O: O, 344.3